# Enthalpies of isomers (computed, gas phase, 298.15 K)

## C7H10O3S (±0.9 kJ/mol)

isomer                relative enthalpy (kJ/mol)
C=C(CO/C=C/C(=O)O)SC  0
C=C(CO/C=C\C(=O)O)SC  11

## C15H24FNO2S (±1.3 kJ/mol)

isomer                                             relative enthalpy (kJ/mol)
CC[C@@H](c1cc(C(=O)[C@H](F)N(C)C)c(O)s1)C(C)(C)C   0
CC[C@@H](c1cc(C(=O)[C@@H](F)N(C)C)c(O)s1)C(C)(C)C  8

## C10H12BN (±2 kJ/mol)

isomer               relative enthalpy (kJ/mol)
CB(C)Cc1ccc(C#N)cc1  0
CCBCc1ccc(C#N)cc1    61

## C10H13F3O2 (±1 kJ/mol)

isomer                                relative enthalpy (kJ/mol)
O=C1[C@@H](OC(F)(F)F)CC[C@@H]1C1CCC1  0
O=C1[C@@H](OC(F)(F)F)CC[C@H]1C1CCC1   0

## C8H9BN2O2S (±1 kJ/mol)

isomer                      relative enthalpy (kJ/mol)
C#C/C(S)=C\n1ccc(B(O)OC)n1  0
C#C/C(S)=C/n1ccc(B(O)OC)n1  3

## C5H10O3S2 (±1.9 kJ/mol)

isomer                         relative enthalpy (kJ/mol)
CSCOC(=O)OCSC                  0
CC(=O)OCSC[S@@](C)=O           41
CS(=O)(=O)[C@@H]1C[C@H](S)CO1  51